**Calculated proton affinities of N#CCC(=O)Cc1ccc(C(F)(F)F)cc1 (isolated molecules, 298.15 K, ±3 kJ/mol)**

| ion formed | atom | proton affinity (kJ/mol) |
| --- | --- | --- |
| [NH+]#CCC(=O)Cc1ccc(C(F)(F)F)cc1 | N | 784.5 |
| N#CCC(=[OH+])Cc1ccc(C(F)(F)F)cc1 | O | 771.6 |